Calculated vibrations (gas phase, harmonic)

**CC(C)(C)/C=C\C=C\C(F)(F)F, C9H13F3**

Vibrational wavenumbers, cm⁻¹: 28, 51, 70, 100, 172, 190, 214, 238, 257, 272, 297, 315, 375, 378, 404, 419, 432, 520, 555, 598, 661, 701, 760, 765, 864, 881, 918, 950, 951, 963, 980, 1020, 1056, 1057, 1105, 1171, 1172, 1246, 1248, 1260, 1295, 1315, 1324, 1345, 1403, 1404, 1428, 1452, 1487, 1491, 1491, 1510, 1512, 1524, 1658, 1714, 3027, 3034, 3036, 3104, 3106, 3107, 3112, 3126, 3128, 3135, 3159, 3194, 3221
Zero-point energy: 127.9 kcal/mol
Entropy at 298.15 K (vibrations below 60 cm^-1 counted as 60): 473.5 J/(mol K)
Rotational constants (GHz): 2.116, 0.354, 0.345

**C#CN(C(=O)NC1(C)CCCCC1)c1cnnc(N)n1, C13H18N6O**

Vibrational wavenumbers, cm⁻¹: 23, 29, 50, 66, 104, 110, 136, 154, 180, 191, 196, 226, 245, 270, 294, 324, 363, 374, 384, 394, 420, 436, 444, 455, 460, 466, 490, 500, 525, 558, 610, 620, 640, 680, 700, 709, 738, 764, 796, 806, 832, 848, 869, 885, 908, 934, 948, 963, 999, 1005, 1025, 1036, 1043, 1068, 1092, 1099, 1120, 1129, 1172, 1182, 1212, 1230, 1238, 1269, 1282, 1296, 1314, 1334, 1361, 1372, 1375, 1388, 1391, 1395, 1414, 1438, 1487, 1489, 1493, 1497, 1507, 1509, 1515, 1522, 1576, 1592, 1606, 1649, 1798, 2214, 3004, 3019, 3024, 3036, 3038, 3048, 3056, 3078, 3082, 3087, 3109, 3126, 3147, 3246, 3469, 3475, 3605, 3734
Zero-point energy: 196.2 kcal/mol
Entropy at 298.15 K (vibrations below 60 cm^-1 counted as 60): 578.9 J/(mol K)
Rotational constants (GHz): 0.544, 0.219, 0.167

**COCCc1c(O)ncc2c1[C@@H](OC(F)(F)F)C2, C11H12F3NO3**

Vibrational wavenumbers, cm⁻¹: 27, 40, 57, 73, 102, 132, 140, 155, 170, 201, 218, 249, 279, 290, 315, 344, 407, 432, 474, 484, 504, 518, 536, 576, 591, 612, 632, 650, 663, 715, 768, 809, 845, 863, 925, 929, 952, 1005, 1020, 1041, 1066, 1096, 1112, 1144, 1162, 1173, 1188, 1191, 1199, 1219, 1229, 1242, 1262, 1267, 1272, 1300, 1303, 1310, 1374, 1399, 1405, 1431, 1458, 1472, 1477, 1484, 1488, 1498, 1514, 1530, 1652, 1669, 2990, 3002, 3027, 3047, 3061, 3080, 3083, 3123, 3142, 3143, 3193, 3786
Zero-point energy: 143.0 kcal/mol
Entropy at 298.15 K (vibrations below 60 cm^-1 counted as 60): 539.9 J/(mol K)
Rotational constants (GHz): 0.666, 0.305, 0.228